Calculated enthalpies of isomers (gas phase, 298.15 K, from a machine-learned potential, ±1.1 kJ/mol):

**C15H18**

isomer,ΔH relative to the lowest isomer listed (kJ/mol)
C(=C(\Cc1ccccc1)C1CC1)/C1CC1,1
C(=C(/Cc1ccccc1)C1CC1)/C1CC1,0

**C3H5BrN2**

isomer,ΔH relative to the lowest isomer listed (kJ/mol)
[N-]=[N+]=CCCBr,158
Br[C@H]1CCN=N1,112
BrC1=NNCC1,110
N#CCNCBr,41
N#C[C@H](Br)CN,34
N#C[C@H](N)CBr,27
C[C@](N)(Br)C#N,15
N#CC[C@H](N)Br,0

**C7H15NO2**

isomer,ΔH relative to the lowest isomer listed (kJ/mol)
C=CC[C@H](O)[C@H](O)CCN,1
C=CC[C@H](O)[C@@H](O)CCN,0

**C3H6FNO**

isomer,ΔH relative to the lowest isomer listed (kJ/mol)
OC[C@H]1C[N@]1F,352
OC/C=N/CF,120
COC(=N)CF,100
N=C(O)CCF,51
NC(=O)CCF,0

**C3HClFNO**

isomer,ΔH relative to the lowest isomer listed (kJ/mol)
Fc1oncc1Cl,118
Fc1cc(Cl)on1,104
Fc1cc(Cl)no1,103
Fc1coc(Cl)n1,11
Fc1nc(Cl)co1,0

**C9H14N2O**

isomer,ΔH relative to the lowest isomer listed (kJ/mol)
C#CCC(C)(C)[N@]1C[C@@H]1C(N)=O,31
C#CCC(C)(C)[N@]1C[C@H]1C(N)=O,0